Distorted molecules, calculated positions (Å) and forces (eV/Å, ±0.009). Atoms in the order of the SMILES, hydrogens last

O=C1N[C@H](Cl)[C@H]1c1ccc(F)cc1:

Energy above the relaxed shape: 0.376 eV

{"atoms": ["O", "C", "N", "C", "Cl", "C", "C", "C", "C", "C", "F", "C", "C", "H", "H", "H", "H", "H", "H", "H"],
 "positions": [[1.919, 1.022, 2.325], [1.32, 0.02, 1.986], [0.569, -0.859, 2.762], [0.204, -1.657, 1.635], [0.669, -3.363, 1.677], [0.988, -0.712, 0.733], [0.183, 0.044, -0.334], [0.388, 1.474, -0.502], [-0.32, 2.14, -1.473], [-1.225, 1.397, -2.308], [-1.902, 2.062, -3.24], [-1.402, 0.028, -2.186], [-0.701, -0.624, -1.169], [0.445, -0.939, 3.726], [-0.906, -1.666, 1.462], [1.831, -1.218, 0.276], [1.047, 1.954, 0.158], [-0.213, 3.177, -1.579], [-2.057, -0.472, -2.824], [-0.79, -1.7, -1.073]],
 "forces": [[-0.39, -0.872, -0.753], [0.429, 1.496, 2.387], [1.1, 0.556, -2.102], [-2.539, -0.344, 0.17], [0.327, -0.207, -0.004], [-0.504, -0.091, -1.859], [0.595, 1.459, 0.223], [-1.152, -2.825, -0.309], [-1.163, -1.859, -0.763], [1.22, 0.369, 1.145], [-0.177, 0.185, -0.257], [0.996, 1.466, 1.075], [0.463, -0.272, 0.088], [-0.271, -0.23, 1.484], [1.073, -0.038, 0.007], [0.264, 0.012, 0.017], [0.769, 0.711, 0.643], [-0.005, 1.186, -0.348], [-0.901, -0.73, -0.876], [-0.136, 0.026, 0.032]]}

Bond to hydrogen, length, relaxed length, force on H away from its neighbour:
N3–H14 0.975 1.006 1.520
C4–H15 1.123 1.084 -1.061
C6–H16 1.084 1.090 0.192
C8–H17 1.049 1.080 1.213
C9–H18 1.048 1.080 1.208
C12–H19 1.042 1.080 1.453
C13–H20 1.084 1.083 -0.012

CC(O)(O)CC(F)(F)F:

Energy above the relaxed shape: 0.148 eV

{"atoms": ["C", "C", "O", "O", "C", "C", "F", "F", "F", "H", "H", "H", "H", "H", "H", "H"],
 "positions": [[0.861, 1.299, -1.161], [-0.099, 0.579, -0.234], [-0.309, 1.45, 0.848], [-1.314, 0.279, -0.877], [0.498, -0.757, 0.21], [-0.409, -1.659, 1.008], [-1.056, -1.0, 1.992], [-1.335, -2.264, 0.272], [0.309, -2.621, 1.606], [0.427, 2.256, -1.444], [1.033, 0.704, -2.054], [1.806, 1.488, -0.658], [-0.891, 1.011, 1.473], [-1.707, 1.115, -1.143], [0.787, -1.283, -0.593], [1.372, -0.552, 0.824]],
 "forces": [[-0.031, -0.028, 0.016], [0.017, 0.037, 0.09], [-0.008, 0.025, -0.019], [-0.023, 0.026, -0.022], [-0.986, 1.828, 2.826], [-0.061, 0.063, 0.118], [-0.001, -0.013, -0.007], [0.021, 0.003, -0.017], [0.007, -0.008, -0.016], [-0.004, 0.01, -0.005], [0.006, -0.007, -0.018], [0.019, 0.005, 0.006], [-0.006, -0.005, 0.007], [0.016, -0.033, 0.008], [1.077, -1.929, -3.001], [-0.044, 0.027, 0.032]]}

Bond to hydrogen, length, relaxed length, force on H away from its neighbour:
C1–H10 1.088 1.088 0.012
C1–H11 1.087 1.087 0.020
C1–H12 1.087 1.087 0.020
O3–H13 0.960 0.960 0.010
O4–H14 0.961 0.961 -0.037
C5–H15 1.002 1.089 3.726
C5–H16 1.088 1.088 -0.012

N#CCC(=O)/C=C(/O)OC(F)(F)F:

Energy above the relaxed shape: 10.011 eV

{"atoms": ["N", "C", "C", "C", "O", "C", "C", "O", "O", "C", "F", "F", "F", "H", "H", "H", "H"],
 "positions": [[-1.638, 2.149, -0.415], [-1.794, 1.266, 0.103], [-1.907, -0.258, 0.632], [-1.368, -1.491, -0.503], [-2.171, -2.129, -0.631], [-0.143, -1.187, -0.819], [0.902, -0.642, -0.398], [2.193, -0.799, -0.86], [0.754, 0.199, 0.988], [1.731, 1.402, 0.735], [0.976, 2.214, 1.713], [1.655, 2.109, -0.444], [3.136, 1.144, 1.11], [-2.893, -0.594, 0.566], [-1.542, -0.121, 1.464], [0.029, -2.147, -1.373], [2.213, -1.122, -1.667]],
 "forces": [[3.118, 18.196, -10.196], [-3.508, -21.313, 10.231], [-2.344, 2.801, -9.332], [9.442, 18.674, 9.546], [-16.683, -16.666, -5.068], [2.437, -5.917, -5.899], [4.953, 3.399, 4.861], [-2.137, 3.302, 7.745], [4.92, 0.485, -6.482], [-2.43, 1.014, 3.362], [3.479, -1.239, -2.279], [0.585, -2.581, 2.764], [-5.053, 0.978, -1.336], [-1.688, 0.247, 0.643], [3.655, 0.126, 8.713], [1.497, 0.936, -1.112], [-0.243, -2.44, -6.16]]}

Bond to hydrogen, length, relaxed length, force on H away from its neighbour:
C3–H14 1.044 1.086 1.474
C3–H15 0.919 1.089 9.361
C6–H16 1.122 1.082 -0.022
O8–H17 0.869 0.961 6.618

N#CCC[C@H](CC=O)[C@H]1CO1:

Energy above the relaxed shape: 0.244 eV

{"atoms": ["N", "C", "C", "C", "C", "C", "C", "O", "C", "C", "O", "H", "H", "H", "H", "H", "H", "H", "H", "H", "H", "H"],
 "positions": [[-0.831, -4.53, -0.942], [-0.781, -3.388, -1.019], [-0.662, -1.958, -1.067], [0.129, -1.379, 0.118], [0.352, 0.109, 0.055], [1.21, 0.585, 1.215], [1.818, 1.911, 1.085], [1.797, 2.55, 0.071], [-1.012, 0.84, 0.089], [-1.173, 2.057, -0.642], [-1.73, 0.845, -1.112], [-1.65, -1.508, -1.11], [-0.199, -1.641, -1.981], [1.105, -1.894, 0.135], [-0.377, -1.672, 1.055], [0.829, 0.412, -0.861], [2.053, -0.146, 1.395], [0.619, 0.557, 2.184], [2.38, 2.285, 1.989], [-1.591, 0.636, 0.99], [-1.937, 2.774, -0.278], [-0.394, 2.52, -1.21]],
 "forces": [[-0.113, -1.293, 0.073], [0.197, 0.598, 0.002], [-0.307, 1.225, 0.381], [0.425, -1.226, 0.228], [-1.295, 0.781, 0.425], [-0.419, -1.872, 1.56], [0.84, 0.53, 0.696], [0.044, 0.659, -0.578], [1.832, -1.193, 0.904], [-1.574, 2.015, 0.486], [-0.464, -0.429, -0.849], [-0.18, -0.099, 0.092], [0.372, -0.066, -0.576], [-0.25, 0.169, 0.067], [0.157, 0.245, -0.267], [0.236, -0.064, -0.52], [-0.66, 0.669, -0.109], [0.609, 0.024, -0.913], [-0.394, -0.184, -0.486], [-0.081, 0.139, -0.085], [0.511, -0.442, -0.27], [0.511, -0.185, -0.261]]}

Bond to hydrogen, length, relaxed length, force on H away from its neighbour:
C3–H12 1.087 1.088 0.119
C3–H13 1.072 1.089 0.632
C4–H14 1.104 1.091 -0.299
C4–H15 1.104 1.093 -0.363
C5–H16 1.076 1.093 0.529
C6–H17 1.130 1.096 -0.942
C6–H18 1.135 1.095 -1.097
C7–H19 1.128 1.105 -0.647
C9–H20 1.090 1.088 -0.053
C10–H21 1.109 1.082 -0.726
C10–H22 1.070 1.080 0.431